Enthalpies of homolysis (computed, gas phase, 298.15 K, some bonds left out, machine-learned potential, ±0.02 eV)

**CS(=O)(=O)N1CCC(F)C1**

bond: radicals formed | enthalpy of homolysis (eV)
- N-S: C[S](=O)=O + FC1CC[N]C1 | 3.026
- C-S: methyl radical, [CH3] + O=[S](=O)N1CCC(F)C1 | 3.209
- C-H: CS(=O)(=O)N1[CH]C(F)CC1 + hydrogen atom, [H] | 3.986
- C-H: CS(=O)(=O)N1[CH]CC(F)C1 + hydrogen atom, [H] | 4.046
- C-H: CS(=O)(=O)N1C[CH]C(F)C1 + hydrogen atom, [H] | 4.340
- C-H: CS(=O)(=O)N1CC[C](F)C1 + hydrogen atom, [H] | 4.402
- C-H: [CH2]S(=O)(=O)N1CCC(F)C1 + hydrogen atom, [H] | 4.491
- C-F: CS(=O)(=O)N1C[CH]CC1 + fluorine atom, [F] | 4.933

**CS(=O)(=O)N1CCC(S)C1**

- N-S: C[S](=O)=O + SC1CC[N]C1 | 3.030
- C-S: CS(=O)(=O)N1C[CH]CC1 + sulfanyl radical, [SH] | 3.175
- C-S: methyl radical, [CH3] + O=[S](=O)N1CCC(S)C1 | 3.183
- S-H: CS(=O)(=O)N1CCC([S])C1 + hydrogen atom, [H] | 3.803
- C-H: CS(=O)(=O)N1[CH]C(S)CC1 + hydrogen atom, [H] | 3.942
- C-H: CS(=O)(=O)N1[CH]CC(S)C1 + hydrogen atom, [H] | 4.032
- C-H: CS(=O)(=O)N1CC[C](S)C1 + hydrogen atom, [H] | 4.055
- C-H: CS(=O)(=O)N1C[CH]C(S)C1 + hydrogen atom, [H] | 4.259
- C-H: [CH2]S(=O)(=O)N1CCC(S)C1 + hydrogen atom, [H] | 4.480

**CS(=O)(=O)N1CCC([N+](=O)[O-])C1**

- C-N: CS(=O)(=O)N1C[CH]CC1 + O=[N+][O-] | 2.546
- N-S: C[S](=O)=O + O=[N+]([O-])C1CC[N]C1 | 2.932
- C-S: methyl radical, [CH3] + O=[N+]([O-])C1CCN([S](=O)=O)C1 | 3.166
- C-H: CS(=O)(=O)N1[CH]C([N+](=O)[O-])CC1 + hydrogen atom, [H] | 3.856
- C-H: CS(=O)(=O)N1[CH]CC([N+](=O)[O-])C1 + hydrogen atom, [H] | 3.967
- C-H: CS(=O)(=O)N1CC[C]([N+](=O)[O-])C1 + hydrogen atom, [H] | 4.101
- C-H: CS(=O)(=O)N1C[CH]C([N+](=O)[O-])C1 + hydrogen atom, [H] | 4.255
- C-H: [CH2]S(=O)(=O)N1CCC([N+](=O)[O-])C1 + hydrogen atom, [H] | 4.420

**CS(=O)(=O)N1CCC(c2ccccc2)C1**

- N-S: C[S](=O)=O + c1ccc(C2CC[N]C2)cc1 | 3.014
- C-S: methyl radical, [CH3] + O=[S](=O)N1CCC(c2ccccc2)C1 | 3.162
- C-H: CS(=O)(=O)N1CC[C](c2ccccc2)C1 + hydrogen atom, [H] | 3.692
- C-H: CS(=O)(=O)N1[CH]CC(c2ccccc2)C1 + hydrogen atom, [H] | 4.000
- C-H: CS(=O)(=O)N1[CH]C(c2ccccc2)CC1 + hydrogen atom, [H] | 4.020
- C-H: CS(=O)(=O)N1C[CH]C(c2ccccc2)C1 + hydrogen atom, [H] | 4.277
- C-C: CS(=O)(=O)N1C[CH]CC1 + phenyl radical, [c]1ccccc1 | 4.373
- C-H: [CH2]S(=O)(=O)N1CCC(c2ccccc2)C1 + hydrogen atom, [H] | 4.468
- C-H: CS(=O)(=O)N1CCC(c2[c]cccc2)C1 + hydrogen atom, [H] | 4.850
- C-H: CS(=O)(=O)N1CCC(c2c[c]ccc2)C1 + hydrogen atom, [H] | 4.889
- C-H: CS(=O)(=O)N1CCC(c2cc[c]cc2)C1 + hydrogen atom, [H] | 4.903

**CS(=O)(=O)N1CCCC1**

- N-S: C[S](=O)=O + C1CC[N]C1 | 3.007
- C-S: methyl radical, [CH3] + O=[S](=O)N1CCCC1 | 3.158
- C-H: CS(=O)(=O)N1[CH]CCC1 + hydrogen atom, [H] | 4.014
- C-H: CS(=O)(=O)N1C[CH]CC1 + hydrogen atom, [H] | 4.257
- C-H: [CH2]S(=O)(=O)N1CCCC1 + hydrogen atom, [H] | 4.469

**CSC1CCN(Br)C1**

- Br-N: CSC1CC[N]C1 + bromine atom, [Br] | 1.964
- C-S: C[S] + BrN1C[CH]CC1 | 3.068
- C-S: methyl radical, [CH3] + [S]C1CCN(Br)C1 | 3.219
- C-H: CS[C]1CCN(Br)C1 + hydrogen atom, [H] | 3.959
- C-H: [CH2]SC1CCN(Br)C1 + hydrogen atom, [H] | 4.070
- C-H: CSC1[CH]CN(Br)C1 + hydrogen atom, [H] | 4.216

**CSC1CCN(C#N)C1**

- C-S: C[S] + N#CN1C[CH]CC1 | 3.059
- C-S: methyl radical, [CH3] + N#CN1CCC([S])C1 | 3.239
- C-H: CSC1[CH]N(C#N)CC1 + hydrogen atom, [H] | 3.946
- C-H: CS[C]1CCN(C#N)C1 + hydrogen atom, [H] | 4.022
- C-H: CSC1C[CH]N(C#N)C1 + hydrogen atom, [H] | 4.044
- C-H: [CH2]SC1CCN(C#N)C1 + hydrogen atom, [H] | 4.091
- C-H: CSC1[CH]CN(C#N)C1 + hydrogen atom, [H] | 4.219
- C-N: CSC1CC[N]C1 + [C]#N | 4.679

**CSC1CCN(C(C)=O)C1**

- C-S: C[S] + CC(=O)N1C[CH]CC1 | 3.122
- C-S: methyl radical, [CH3] + CC(=O)N1CCC([S])C1 | 3.233
- C-C: CSC1CCN([C]=O)C1 + methyl radical, [CH3] | 3.819
- C-H: CSC1[CH]N(C(C)=O)CC1 + hydrogen atom, [H] | 3.875
- C-N: CSC1CC[N]C1 + acetyl radical, C[C]=O | 3.934
- C-H: CSC1C[CH]N(C(C)=O)C1 + hydrogen atom, [H] | 3.955
- C-H: CS[C]1CCN(C(C)=O)C1 + hydrogen atom, [H] | 4.011
- C-H: [CH2]SC1CCN(C(C)=O)C1 + hydrogen atom, [H] | 4.076
- C-H: CSC1[CH]CN(C(C)=O)C1 + hydrogen atom, [H] | 4.264
- C-H: [CH2]C(=O)N1CCC(SC)C1 + hydrogen atom, [H] | 4.276